## Conformers, computed (isolated molecules, atoms numbered as in the SMILES, hydrogens last, machine-learned potential, ±0.004 eV)

### CN[C@H]1CCCN1P(C)C

conformer: shape | ΔE (eV)
- 1: C1-N2-C3-C4 -63°; C6-N7-P8-C9 61° | 0.000
- 2: C1-N2-C3-C4 74°; C6-N7-P8-C9 56° | 0.060
- 3: C1-N2-C3-C4 69°; C6-N7-P8-C9 -94° | 0.084
- 4: C1-N2-C3-C4 -73°; C6-N7-P8-C9 -97° | 0.087
- 5: C1-N2-C3-C4 88°; C6-N7-P8-C9 164° | 0.133

### CN[C@H]1CCCN[C@H]([C@H](O)[C@@H]2C[C@@H]3[C@H]2CC[C@H]2CCCC[C@@H]23)O1

- 1: C1-N2-C3-C4 -61°; N7-C8-C9-O10 179°; C8-C9-O10-H38 33°; C8-C9-C11-C12 -82°; hydrogen bond O10-H···O23 2.08 Å | 0.000
- 2: C1-N2-C3-C4 65°; N7-C8-C9-O10 -165°; C8-C9-O10-H38 36°; C8-C9-C11-C12 48°; hydrogen bond O10-H···N2 2.23 Å; hydrogen bond O10-H···O23 2.15 Å | 0.041
- 3: C1-N2-C3-C4 -63°; N7-C8-C9-O10 175°; C8-C9-O10-H38 29°; C8-C9-C11-C12 169°; hydrogen bond O10-H···O23 2.22 Å | 0.078
- 4: C1-N2-C3-C4 63°; N7-C8-C9-O10 -167°; C8-C9-O10-H38 44°; C8-C9-C11-C12 175°; hydrogen bond O10-H···N2 2.20 Å | 0.096
- 5: C1-N2-C3-C4 -68°; N7-C8-C9-O10 -48°; C8-C9-O10-H38 86°; C8-C9-C11-C12 -172° | 0.216